Heats of reaction, computed (gas phase, 298.15 K, ±1 kcal/mol)

reaction: type; reaction enthalpy (kcal/mol); Gibbs energy of reaction (kcal/mol)
CS(=O)(=O)CNc1cncc(S(C)(=O)=O)c1 + O[N+](=O)[O-] (nitric acid) -> CS(=O)(=O)CNc1cncc(S(C)(=O)=O)c1[N+](=O)[O-] + O (water): nitration of the aromatic ring with nitric acid; -20.2; -18.3
CS(=O)(=O)CNc1cncc(S(C)(=O)=O)c1 + ClCl (chlorine) -> CS(=O)(=O)CNc1cc(S(C)(=O)=O)cnc1Cl + Cl (hydrogen chloride): chlorination of the aromatic ring; -31.5; -31.0
CS(=O)(=O)CNc1cncc(S(C)(=O)=O)c1 + ClCl (chlorine) -> CS(=O)(=O)c1cncc(NCS(=O)(=O)CCl)c1 + Cl (hydrogen chloride): chlorination of a saturated carbon; -23.4; -22.3
CS(=O)(=O)CNc1cncc(S(C)(=O)=O)c1 + O[N+](=O)[O-] (nitric acid) -> CS(=O)(=O)CNc1cc(S(C)(=O)=O)cnc1[N+](=O)[O-] + O (water): nitration of the aromatic ring with nitric acid; -28.7; -27.0
CS(=O)(=O)COB(O)CC(=O)Nc1c[nH]c(N)c1 + ClCl (chlorine) -> CS(=O)(=O)COB(O)CC(=O)Nc1cc(N)[nH]c1Cl + Cl (hydrogen chloride): chlorination of the aromatic ring; -22.7; -22.1
CS(=O)(=O)COB(O)CC(=O)Nc1c[nH]c(N)c1 + ClCl (chlorine) -> CS(=O)(=O)COB(O)C(Cl)C(=O)Nc1c[nH]c(N)c1 + Cl (hydrogen chloride): chlorination of a saturated carbon; -26.8; -25.9
CS(=O)(=O)COB(O)CC(=O)Nc1c[nH]c(N)c1 + O (water) -> CS(=O)(=O)COB(O)CC(=O)O + Nc1c[nH]c(N)c1: hydrolysis of the C(=O)-N bond; 6.5; 3.4
CS(=O)(=O)COB(O)CC(=O)Nc1c[nH]c(N)c1 + C (methane) -> CB(O)OCS(C)(=O)=O + CC(=O)Nc1c[nH]c(N)c1: exchange of groups with methane; 6.3; 1.0
CS(=O)(=O)COC(=O)c1c[nH]nc1S(=O)(=O)Nc1ccccc1 + ClCl (chlorine) -> CS(=O)(=O)COC(=O)c1c[nH]nc1S(=O)(=O)Nc1ccccc1Cl + Cl (hydrogen chloride): chlorination of the aromatic ring; -23.1; -22.8
CS(=O)(=O)COC(=O)c1c[nH]nc1S(=O)(=O)Nc1ccccc1 + O (water) -> CS(=O)(=O)CO + O=C(O)c1c[nH]nc1S(=O)(=O)Nc1ccccc1: hydrolysis of the C(=O)-O bond; 4.2; 1.4
CS(=O)(=O)COC(=O)c1c[nH]nc1S(=O)(=O)Nc1ccccc1 + C (methane) -> CS(=O)(=O)COC=O + Cc1c[nH]nc1S(=O)(=O)Nc1ccccc1: exchange of groups with methane; 14.0; 9.7
CS(=O)(=O)COC(=O)c1c[nH]nc1S(=O)(=O)Nc1ccccc1 + ClCl (chlorine) -> O=C(OCS(=O)(=O)CCl)c1c[nH]nc1S(=O)(=O)Nc1ccccc1 + Cl (hydrogen chloride): chlorination of a saturated carbon; -18.6; -18.2
CS(=O)(=O)COc1cocn1 + ClCl (chlorine) -> O=S(=O)(CCl)COc1cocn1 + Cl (hydrogen chloride): chlorination of a saturated carbon; -22.9; -22.1
CS(=O)(=O)COc1cocn1 + O[N+](=O)[O-] (nitric acid) -> CS(=O)(=O)COc1ncoc1[N+](=O)[O-] + O (water): nitration of the aromatic ring with nitric acid; -23.4; -21.5
CS(=O)(=O)COc1cocn1 + O[N+](=O)[O-] (nitric acid) -> CS(=O)(=O)COc1coc([N+](=O)[O-])n1 + O (water): nitration of the aromatic ring with nitric acid; -18.7; -17.1
CS(=O)(=O)COc1cocn1 + ClCl (chlorine) -> CS(=O)(=O)COc1coc(Cl)n1 + Cl (hydrogen chloride): chlorination of the aromatic ring; -25.4; -24.7
CS(=O)(=O)CS(=O)(=O)C1Nc2ncc(OCBr)cc2O1 + O[N+](=O)[O-] (nitric acid) -> CS(=O)(=O)CS(=O)(=O)C1Nc2nc([N+](=O)[O-])c(OCBr)cc2O1 + O (water): nitration of the aromatic ring with nitric acid; -22.9; -21.5
CS(=O)(=O)CS(=O)(=O)C1Nc2ncc(OCBr)cc2O1 + ClCl (chlorine) -> CS(=O)(=O)CS(=O)(=O)C1Nc2nc(Cl)c(OCBr)cc2O1 + Cl (hydrogen chloride): chlorination of the aromatic ring; -28.2; -27.6
CS(=O)(=O)CS(=O)(=O)C1Nc2ncc(OCBr)cc2O1 + Cl (hydrogen chloride) -> CS(=O)(=O)CS(=O)(=O)C1Nc2ncc(OCCl)cc2O1 + Br (hydrogen bromide): exchange of bromine for chlorine; 4.6; 4.2
CS(=O)(=O)CS(=O)(=O)C1Nc2ncc(OCBr)cc2O1 + ClCl (chlorine) -> CS(=O)(=O)CS(=O)(=O)C1Nc2ncc(OC(Cl)Br)cc2O1 + Cl (hydrogen chloride): chlorination of a saturated carbon; -25.1; -24.3
CS(=O)(=O)c1c(C(Br)c2ccns2)nnn1C(=O)Oc1ccco1 + Cl (hydrogen chloride) -> CS(=O)(=O)c1c(C(Cl)c2ccns2)nnn1C(=O)Oc1ccco1 + Br (hydrogen bromide): exchange of bromine for chlorine; 2.8; 2.7
CS(=O)(=O)c1c(C(Br)c2ccns2)nnn1C(=O)Oc1ccco1 + ClCl (chlorine) -> O=C(Oc1ccco1)n1nnc(C(Br)c2ccns2)c1S(=O)(=O)CCl + Cl (hydrogen chloride): chlorination of a saturated carbon; -22.6; -21.8
CS(=O)(=O)c1c(C(Br)c2ccns2)nnn1C(=O)Oc1ccco1 + O (water) -> CS(=O)(=O)c1c(C(Br)c2ccns2)nnn1C(=O)O + Oc1ccco1 (2-hydroxyfuran): hydrolysis of the C(=O)-O bond; -5.1; -7.4
CS(=O)(=O)c1c(C(Br)c2ccns2)nnn1C(=O)Oc1ccco1 + C (methane) -> CS(=O)(=O)c1c(CBr)nnn1C(=O)Oc1ccco1 + Cc1ccns1: exchange of groups with methane; 0.6; -3.0
CS(=O)(=O)c1c(CO)ccc(C(=O)O)c1C(=O)CC#CO + [H][H] (hydrogen) -> CS(=O)(=O)c1c(CO)ccc(C(=O)O)c1C(O)CC#CO: hydrogenation of the C=O bond; -9.9; -0.3
CS(=O)(=O)c1c(CO)ccc(C(=O)O)c1C(=O)CC#CO + NO (hydroxylamine) -> CS(=O)(=O)c1c(CO)ccc(C(=O)O)c1C(CC#CO)=NO + O (water): oxime formation; -11.5; -10.0
CS(=O)(=O)c1c(CO)ccc(C(=O)O)c1C(=O)CC#CO + ClCl (chlorine) -> CS(=O)(=O)c1c(CO)c(Cl)cc(C(=O)O)c1C(=O)CC#CO + Cl (hydrogen chloride): chlorination of the aromatic ring; -28.4; -26.1
CS(=O)(=O)c1c(CO)ccc(C(=O)O)c1C(=O)CC#CO + CN (methylamine) -> CN=C(CC#CO)c1c(C(=O)O)ccc(CO)c1S(C)(=O)=O + O (water): imine formation with methylamine; -3.5; -2.0
CS(=O)(=O)c1c(Cl)nsc1Cl + ClCl (chlorine) -> O=S(=O)(CCl)c1c(Cl)nsc1Cl + Cl (hydrogen chloride): chlorination of a saturated carbon; -23.0; -22.2